Reaction enthalpies from bond strengths, calculated (isolated molecules, 298.15 K, bond dissociation enthalpies in kcal/mol, from a machine-learned potential, ±0.5 kcal/mol)

Sc1ccc(C2CC2)o1 + C -> Cc1ccc(S)o1 + C1CC1: ΔH 4.3 kcal/mol
  broken: C-C in Sc1ccc(C2CC2)o1 121.1, C-H in C 104.7
  formed: C-C in Cc1ccc(S)o1 112.8, C-H in C1CC1 108.7

O=C(O)C=C=CC1CC1 + ClCl -> Cl + O=C(O)C=C=CC1CC1Cl: ΔH -28.2 kcal/mol
  broken: H-C in O=C(O)C=C=CC1CC1 109.2, Cl-Cl in ClCl 57.8
  formed: H-Cl in Cl 103.0, C-Cl in O=C(O)C=C=CC1CC1Cl 92.2

CSc1c[nH]cn1 + Br -> CSc1c[nH]c(Br)n1 + [H][H]: ΔH 16.0 kcal/mol
  broken: C-H in CSc1c[nH]cn1 116.4, Br-H in Br 87.2
  formed: C-Br in CSc1c[nH]c(Br)n1 83.5, H-H in [H][H] 104.1